Relaxed molecules, computed positions (Å). Atoms in the order of the SMILES, hydrogens last

Cc1ccc(-c2ccn[nH]2)cc1

22
Cc1ccc(-c2ccn[nH]2)cc1
C 0.256 1.975 -3.277
C 0.157 1.223 -1.981
C -0.991 1.296 -1.195
C -1.099 0.574 -0.012
C -0.047 -0.234 0.425
C -0.139 -0.996 1.669
C 0.408 -2.208 2.047
C -0.049 -2.416 3.361
N -0.816 -1.417 3.784
N -0.861 -0.575 2.737
C 1.108 -0.304 -0.356
C 1.203 0.412 -1.541
H -0.126 1.372 -4.102
H 1.289 2.230 -3.505
H -0.326 2.895 -3.243
H -1.818 1.916 -1.516
H -2.017 0.622 0.559
H 1.018 -2.856 1.445
H 0.142 -3.249 4.014
H -1.341 0.300 2.835
H 1.939 -0.907 -0.019
H 2.111 0.349 -2.129

Angles: C1–C2–C3 121°, C1–C2–C12 121°, C3–C2–C12 118°, C2–C3–C4 121°, C3–C4–C5 121°, C4–C5–C6 121°, C4–C5–C11 119°, C6–C5–C11 120°, C5–C6–C7 132°, C5–C6–N10 123°, C7–C6–N10 106°, C6–C7–C8 105°, C7–C8–N9 112°, C8–N9–N10 104°, C6–N10–N9 114°, C5–C11–C12 121°, C2–C12–C11 121°

O=C(CCc1ccccc1)COC(F)(F)F

27
O=C(CCc1ccccc1)COC(F)(F)F
O -2.135 -1.864 -1.155
C -1.771 -0.740 -0.893
C -1.152 0.162 -1.935
C 0.279 -0.320 -2.235
C 1.126 -0.362 -0.991
C 1.395 -1.574 -0.356
C 2.108 -1.607 0.839
C 2.562 -0.425 1.413
C 2.305 0.789 0.783
C 1.591 0.818 -0.409
C -1.838 -0.283 0.553
O -1.995 1.140 0.600
C -1.889 1.679 1.822
F -2.086 2.980 1.716
F -2.786 1.182 2.679
F -0.686 1.476 2.367
H -1.139 1.193 -1.591
H -1.760 0.093 -2.836
H 0.721 0.349 -2.973
H 0.226 -1.315 -2.677
H 1.035 -2.494 -0.796
H 2.307 -2.555 1.319
H 3.113 -0.448 2.342
H 2.654 1.712 1.224
H 1.388 1.767 -0.890
H -0.900 -0.571 1.035
H -2.674 -0.777 1.041

Angles: O1–C2–C3 122°, O1–C2–C11 118°, C3–C2–C11 120°, C2–C3–C4 109°, C3–C4–C5 112°, C4–C5–C6 121°, C4–C5–C10 121°, C6–C5–C10 119°, C5–C6–C7 121°, C6–C7–C8 120°, C7–C8–C9 120°, C8–C9–C10 120°, C5–C10–C9 121°, C2–C11–O12 110°, C11–O12–C13 115°, O12–C13–F14 108°, O12–C13–F15 112°, O12–C13–F16 112°, F14–C13–F15 109°, F14–C13–F16 108°, F15–C13–F16 107°